# Heats of reaction, computed (gas phase, 298.15 K, machine-learned potential, ±0.8 kcal/mol)

reaction: type, heat of reaction (kcal/mol), ΔG (kcal/mol)
C#CCOC(=O)c1cccc(CC)c1 + C = C#CCOC(=O)c1cccc(C)c1 + CC: exchange of groups with methane, 2.7, 1.2
C#CCOC(=O)c1cccc(CC)c1 + ClCl = C#CCOC(=O)c1cc(CC)ccc1Cl + Cl: chlorination of the aromatic ring, -24.0, -23.5
NN(C#COCc1ccccc1)c1ccon1 + O[N+](=O)[O-] = NN(C#COCc1ccccc1)c1cc([N+](=O)[O-])on1 + O: nitration of the aromatic ring with nitric acid, -22.7, -20.8
NN(C#COCc1ccccc1)c1ccon1 + ClCl = NN(C#COCc1ccccc1)c1cc(Cl)on1 + Cl: chlorination of the aromatic ring, -27.1, -26.1
C#Cc1cscc1N(C)C + ClCl = C#Cc1cscc1N(C)CCl + Cl: chlorination of a saturated carbon, -33.5, -33.0
C#Cc1cscc1N(C)C + ClCl = C#Cc1c(N(C)C)csc1Cl + Cl: chlorination of the aromatic ring, -25.4, -25.0